Calculated conformers (gas phase, atoms numbered as in the SMILES, hydrogens last, from a machine-learned potential, ±0.1 kcal/mol):

C[Si](C)(C)[C@H](c1cnon1)[C@@H]1CCC[C@]1(Cl)NN

conformer,shape,energy above the lowest (kcal/mol)
1,C1-Si2-C5-C6 -154°; Si2-C5-C6-C7 -62°; Si2-C5-C11-C12 -62°; C14-C15-N17-N18 59°; C15-N17-N18-H38 80°,0.00
2,C1-Si2-C5-C6 -38°; Si2-C5-C6-C7 -71°; Si2-C5-C11-C12 -53°; C14-C15-N17-N18 60°; C15-N17-N18-H38 38°,0.43
3,C1-Si2-C5-C6 160°; Si2-C5-C6-C7 -59°; Si2-C5-C11-C12 -162°; C14-C15-N17-N18 58°; C15-N17-N18-H38 38°,2.88
4,C1-Si2-C5-C6 75°; Si2-C5-C6-C7 -55°; Si2-C5-C11-C12 -152°; C14-C15-N17-N18 57°; C15-N17-N18-H38 -78°,3.55
5,C1-Si2-C5-C6 -40°; Si2-C5-C6-C7 133°; Si2-C5-C11-C12 57°; C14-C15-N17-N18 178°; C15-N17-N18-H38 168°,3.83

C[Si](C)(C)[C@H](c1cnon1)[C@@H]1CCC[C@@]1(Cl)NN

conformer,shape,energy above the lowest (kcal/mol)
1,C1-Si2-C5-C6 81°; Si2-C5-C6-C7 117°; Si2-C5-C11-C12 -64°; C14-C15-N17-N18 -57°; C15-N17-N18-H38 -84°,0.00
2,C1-Si2-C5-C6 -41°; Si2-C5-C6-C7 -74°; Si2-C5-C11-C12 -50°; C14-C15-N17-N18 -54°; C15-N17-N18-H38 161°,0.30
3,C1-Si2-C5-C6 79°; Si2-C5-C6-C7 -77°; Si2-C5-C11-C12 -52°; C14-C15-N17-N18 178°; C15-N17-N18-H38 76°,2.76
4,C1-Si2-C5-C6 81°; Si2-C5-C6-C7 109°; Si2-C5-C11-C12 -56°; C14-C15-N17-N18 57°; C15-N17-N18-H38 -35°; hydrogen bond N18-H···N10 2.25 Å,3.29
5,C1-Si2-C5-C6 80°; Si2-C5-C6-C7 -75°; Si2-C5-C11-C12 -55°; C14-C15-N17-N18 52°; C15-N17-N18-H38 151°,4.44

C[Si](C)(C)[C@H](c1ncc2cnccc2n1)c1nncs1

conformer,shape,energy above the lowest (kcal/mol)
1,C1-Si2-C5-C6 -39°; Si2-C5-C6-N7 92°; Si2-C5-C16-N17 -81°,0.00
2,C1-Si2-C5-C6 -36°; Si2-C5-C6-N7 -79°; Si2-C5-C16-N17 -82°,0.55
3,C1-Si2-C5-C6 -57°; Si2-C5-C6-N7 88°; Si2-C5-C16-N17 6°,1.95
4,C1-Si2-C5-C6 -170°; Si2-C5-C6-N7 -84°; Si2-C5-C16-N17 -1°,1.97

C[Si](C)(C)[C@]1(B(O)O)CCC[C@@H](F)C1

conformer,shape,energy above the lowest (kcal/mol)
1,C1-Si2-C5-B6 39°; Si2-C5-B6-O7 73°; C5-B6-O7-H24 180°; C5-B6-O8-H25 -1°; Si2 on C5 axial; B6 on C5 equatorial; F13 on C12 equatorial,0.00
2,C1-Si2-C5-B6 -50°; Si2-C5-B6-O7 -83°; C5-B6-O7-H24 178°; C5-B6-O8-H25 2°,3.00
3,C1-Si2-C5-B6 -72°; Si2-C5-B6-O7 76°; C5-B6-O7-H24 179°; C5-B6-O8-H25 178°,4.51
4,C1-Si2-C5-B6 -47°; Si2-C5-B6-O7 -80°; C5-B6-O7-H24 179°; C5-B6-O8-H25 -176°,6.01

C[Si](C)(C)[C@]1(B(O)O)CCCCS1

conformer,shape,energy above the lowest (kcal/mol)
1,C1-Si2-C5-B6 -59°; Si2-C5-B6-O7 -86°; C5-B6-O7-H23 -2°; C5-B6-O8-H24 5°; Si2 on C5 equatorial; B6 on C5 axial,0.00
2,C1-Si2-C5-B6 177°; Si2-C5-B6-O7 -87°; C5-B6-O7-H23 -2°; C5-B6-O8-H24 -177°; Si2 on C5 equatorial; B6 on C5 axial,2.59
3,C1-Si2-C5-B6 174°; Si2-C5-B6-O7 94°; C5-B6-O7-H23 6°; C5-B6-O8-H24 179°,3.50
4,C1-Si2-C5-B6 53°; Si2-C5-B6-O7 32°; C5-B6-O7-H23 174°; C5-B6-O8-H24 179°; Si2 on C5 equatorial; B6 on C5 axial,6.12

C[Si](C)(C)[C@@]1(B(O)OCN)NC[C@H](Cl)CN1

conformer,shape,energy above the lowest (kcal/mol)
1,C1-Si2-C5-B6 162°; Si2-C5-B6-O7 -91°; C5-B6-O7-H26 -4°; C5-B6-O8-C9 -177°; B6-O8-C9-N10 -147°; Si2 on C5 equatorial; B6 on C5 axial; Cl14 on C13 equatorial; hydrogen bond O7-H···N16 2.28 Å,0.00
2,C1-Si2-C5-B6 82°; Si2-C5-B6-O7 -82°; C5-B6-O7-H26 -4°; C5-B6-O8-C9 -177°; B6-O8-C9-N10 165°; Si2 on C5 axial; B6 on C5 equatorial; Cl14 on C13 axial; hydrogen bond O7-H···N16 2.28 Å,2.85
3,C1-Si2-C5-B6 -51°; Si2-C5-B6-O7 89°; C5-B6-O7-H26 4°; C5-B6-O8-C9 4°; B6-O8-C9-N10 119°; Si2 on C5 equatorial; B6 on C5 axial; Cl14 on C13 equatorial; hydrogen bond O7-H···N11 2.12 Å,5.77
4,C1-Si2-C5-B6 171°; Si2-C5-B6-O7 -127°; C5-B6-O7-H26 -1°; C5-B6-O8-C9 180°; B6-O8-C9-N10 -71°; hydrogen bond O7-H···N16 2.01 Å,7.74
5,C1-Si2-C5-B6 161°; Si2-C5-B6-O7 -98°; C5-B6-O7-H26 175°; C5-B6-O8-C9 -178°; B6-O8-C9-N10 -177°; Si2 on C5 equatorial; B6 on C5 axial; Cl14 on C13 equatorial,10.17